Computed tautomers (gas phase, 298.15 K, ±0.02 eV)

{"tautomer_a": "C=CC(CN)C(=O)NCC(=C)O", "tautomer_b": "C=CC(CN)C(=O)NCC(C)=O", "delta_h_a_to_b_ev": -0.401, "delta_g_a_to_b_ev": -0.477}
{"tautomer_a": "C=CC(CN)C(O)=NC=C(C)O", "tautomer_b": "C=CC(CN)C(=O)NCC(C)=O", "delta_h_a_to_b_ev": -0.774, "delta_g_a_to_b_ev": -0.851}
{"tautomer_a": "C=CC(CN)C(O)=NCC(C)=O", "tautomer_b": "C=CC(CN)C(=O)NCC(C)=O", "delta_h_a_to_b_ev": -0.543, "delta_g_a_to_b_ev": -0.551}
{"tautomer_a": "C=CC(CN)C(=O)NC=C(C)O", "tautomer_b": "C=CC(CN)C(=O)NCC(C)=O", "delta_h_a_to_b_ev": -0.260, "delta_g_a_to_b_ev": -0.304}